Computed reaction enthalpies from bond strengths (gas phase, 298.15 K, bond dissociation enthalpies in kJ/mol, machine-learned potential, ±2 kJ/mol)

O=C(O)CC1CCC(=O)N1 + water (O) -> O=C(O)CO + O=C1CCCN1
Broken: C-C in O=C(O)CC1CCC(=O)N1 341.6, O-H in water (O) 496.4
Formed: C-O in O=C(O)CO 379.1, C-H in O=C1CCCN1 389.0
ΔH = 838.0 - 768.1 = 69.9 kJ/mol